Calculated heats of reaction (gas phase, 298.15 K, ±0.8 kcal/mol)

reaction: ΔH (kcal/mol) | ΔG (kcal/mol)
O=[N+]([O-])c1cnc(O)cc1Cl + O → Oc1cc(Cl)ccn1 + O[N+](=O)[O-]: 21.9 | 20.5
O=[N+]([O-])c1cc(Cl)cc(O)n1 + O → Oc1cc(Cl)ccn1 + O[N+](=O)[O-]: 27.0 | 25.7
Oc1cc(Cl)c(Cl)cn1 + Cl → Oc1cc(Cl)ccn1 + ClCl: 25.8 | 25.3
Oc1cc(Cl)cc(Cl)n1 + Cl → Oc1cc(Cl)ccn1 + ClCl: 29.7 | 29.2
CC(=O)OC(O)CCCc1ccccc1 → CC(=O)OC=CCCc1ccccc1 + O: 17.0 | 5.8
CC(=O)OC=CCCc1ccccc1Cl + Cl → CC(=O)OC=CCCc1ccccc1 + ClCl: 30.3 | 29.6
CC(=O)OC1CC=CCC1CCc1ccccc1 → CC(=O)OC=CCCc1ccccc1 + C=CC=C: 40.4 | 25.6
CC(=O)OCC(Cl)CCc1ccccc1 → CC(=O)OC=CCCc1ccccc1 + Cl: 14.2 | 3.6
O=C(CCl)OC=CCCc1ccccc1 + Cl → CC(=O)OC=CCCc1ccccc1 + ClCl: 20.9 | 20.6
CC(=O)OC(Br)CCCc1ccccc1 → CC(=O)OC=CCCc1ccccc1 + Br: 15.7 | 4.6
CC=COC(C)=O + CCc1ccccc1 → CC(=O)OC=CCCc1ccccc1 + C: -4.4 | -0.3
CC(=O)OC=CCCc1cccc([N+](=O)[O-])c1 + O → CC(=O)OC=CCCc1ccccc1 + O[N+](=O)[O-]: 31.3 | 29.7
O=P(O)(O)Oc1ncc(Cl)cc1Cl + Cl → O=P(O)(O)Oc1ncccc1Cl + ClCl: 26.4 | 25.9
O=[N+]([O-])c1cnc(OP(=O)(O)O)c(Cl)c1 + O → O=P(O)(O)Oc1ncccc1Cl + O[N+](=O)[O-]: 25.7 | 24.4
O=P(O)(O)Oc1nccc(Cl)c1Cl + Cl → O=P(O)(O)Oc1ncccc1Cl + ClCl: 26.7 | 26.0
O=P(O)(O)O + Oc1ncccc1Cl → O=P(O)(O)Oc1ncccc1Cl + O: 2.1 | 3.9
O=[N+]([O-])c1ccnc(OP(=O)(O)O)c1Cl + O → O=P(O)(O)Oc1ncccc1Cl + O[N+](=O)[O-]: 19.8 | 18.5
C#CCC1(Cl)C=C(Oc2ccccc2)C1 + Cl → C#CCC1C=C(Oc2ccccc2)C1 + ClCl: 32.6 | 31.7
C#CCC1CC(Br)(Oc2ccccc2)C1Br → C#CCC1C=C(Oc2ccccc2)C1 + BrBr: 31.3 | 19.0
C#CCC1CC(Oc2ccccc2)C1O → C#CCC1C=C(Oc2ccccc2)C1 + O: 13.9 | 2.3
C#CCC1CC(Oc2ccccc2)C1Br → C#CCC1C=C(Oc2ccccc2)C1 + Br: 18.4 | 6.9
C=CCC1C=C(Oc2ccccc2)C1 → C#CCC1C=C(Oc2ccccc2)C1 + [H][H]: 39.8 | 31.0
C#C + CCC1C=C(Oc2ccccc2)C1 → C#CCC1C=C(Oc2ccccc2)C1 + C: -7.4 | -7.4
C#CCC1CC(Br)(Oc2ccccc2)C1 → C#CCC1C=C(Oc2ccccc2)C1 + Br: 20.9 | 9.2
C#CCC1CC(Cl)(Oc2ccccc2)C1 → C#CCC1C=C(Oc2ccccc2)C1 + Cl: 19.5 | 7.9
O=[N+]([O-])N1CCOC(Cl)C1Cl + Cl → O=[N+]([O-])N1CCOC(Cl)C1 + ClCl: 29.7 | 29.0
O=[N+]([O-])N1CC(Cl)OC(Cl)C1 + Cl → O=[N+]([O-])N1CCOC(Cl)C1 + ClCl: 28.1 | 27.6
O=[N+]([O-])N1C=COCC1 + Cl → O=[N+]([O-])N1CCOC(Cl)C1: -12.5 | -1.2
O=[N+]([O-])N1CCOC(O)C1 + Cl → O=[N+]([O-])N1CCOC(Cl)C1 + O: 0.0 | -0.4
CS(=O)(=O)C1CCNC(=O)C1Cl + Cl → CS(=O)(=O)C1CCNC(=O)C1 + ClCl: 24.7 | 23.7
CS(=O)(=O)C1CC(=O)NCC1Cl + Cl → CS(=O)(=O)C1CCNC(=O)C1 + ClCl: 27.5 | 26.5
CC(C)(C)N1CCC(C(N)=O)CC1 → CC(C)(C)N1CCC(C#N)CC1 + O: 16.1 | 5.6
C#N + CC1CCN(C(C)(C)C)CC1 → CC(C)(C)N1CCC(C#N)CC1 + C: -9.6 | -9.2
CC + CC(C)N1CCC(C#N)CC1 → CC(C)(C)N1CCC(C#N)CC1 + C: -3.3 | -1.9
CC(C)(C)N1CCC(C#N)C(Cl)C1 + Cl → CC(C)(C)N1CCC(C#N)CC1 + ClCl: 29.8 | 29.3
CC(C)(C)N1CCC(Cl)(C#N)CC1 + Cl → CC(C)(C)N1CCC(C#N)CC1 + ClCl: 27.5 | 26.8
CCOC(=O)C(N)c1ccccc1[N+](=O)[O-] + O → CCOC(=O)C(N)c1ccccc1 + O[N+](=O)[O-]: 28.0 | 25.4
CCOC(=O)C(N)(Cl)c1ccccc1 + Cl → CCOC(=O)C(N)c1ccccc1 + ClCl: 31.5 | 30.4
NC(C(=O)OCCCl)c1ccccc1 + Cl → CCOC(=O)C(N)c1ccccc1 + ClCl: 27.1 | 25.9
CCO + NC(C(=O)O)c1ccccc1 → CCOC(=O)C(N)c1ccccc1 + O: -5.3 | -3.7
CCOC(=O)C(N)c1ccc(Cl)cc1 + Cl → CCOC(=O)C(N)c1ccccc1 + ClCl: 29.1 | 28.3
CCOC(C)=O + NCc1ccccc1 → CCOC(=O)C(N)c1ccccc1 + C: -4.0 | -0.4
CC(N)c1ccccc1 + CCOC=O → CCOC(=O)C(N)c1ccccc1 + C: -7.7 | -5.4
CCOC(=O)C(N)c1cccc(Cl)c1 + Cl → CCOC(=O)C(N)c1ccccc1 + ClCl: 29.3 | 28.6
FC(F)(F)C1CC=CO1 + O → OC1COC(C(F)(F)F)C1: -7.9 | 3.9
FC(F)(F)C1C=CCO1 + O → OC1COC(C(F)(F)F)C1: -10.5 | 1.3
OC1COC(Cl)(C(F)(F)F)C1 + Cl → OC1COC(C(F)(F)F)C1 + ClCl: 28.3 | 28.1
O=C1COC(C(F)(F)F)C1 + [H][H] → OC1COC(C(F)(F)F)C1: -16.1 | -7.1
CC1CC(O)CO1 + FC(F)F → OC1COC(C(F)(F)F)C1 + C: -6.2 | -4.2
OC1CC(C(F)(F)F)OC1Cl + Cl → OC1COC(C(F)(F)F)C1 + ClCl: 33.9 | 33.1
N + O=C(O)C1CC(C(F)(F)F)OC1=O → NC(=O)C1CC(C(F)(F)F)OC1=O + O: -5.2 | -5.4
NC(=O)C1(Cl)CC(C(F)(F)F)OC1=O + Cl → NC(=O)C1CC(C(F)(F)F)OC1=O + ClCl: 23.3 | 22.7
NC(=O)C1C(=O)OC(C(F)(F)F)C1Cl + Cl → NC(=O)C1CC(C(F)(F)F)OC1=O + ClCl: 24.4 | 23.7
CC1CC(C(N)=O)C(=O)O1 + FC(F)F → NC(=O)C1CC(C(F)(F)F)OC1=O + C: -3.0 | -1.1
CC1CC(C(F)(F)F)OC1=O + NC=O → NC(=O)C1CC(C(F)(F)F)OC1=O + C: -9.2 | -6.4
Cc1c[nH]c(C(F)(F)F)n1 + FC(F)F → FC(F)(F)c1c[nH]c(C(F)(F)F)n1 + C: -2.1 | 0.0
O=[N+]([O-])c1[nH]c(C(F)(F)F)nc1C(F)(F)F + O → FC(F)(F)c1c[nH]c(C(F)(F)F)n1 + O[N+](=O)[O-]: 19.5 | 17.7
Cc1nc(C(F)(F)F)c[nH]1 + FC(F)F → FC(F)(F)c1c[nH]c(C(F)(F)F)n1 + C: 1.8 | 4.2
FC(F)(F)c1nc(C(F)(F)F)c(Cl)[nH]1 + Cl → FC(F)(F)c1c[nH]c(C(F)(F)F)n1 + ClCl: 22.4 | 21.8